Geometry (calculated, gas phase, Å, at the energy minimum)

31
C13H14FNO2
C -1.458 -2.023 1.258
H 2.073 4.913 0.163
H -2.445 -3.491 -0.011
H -1.246 -1.927 -1.502
H -2.929 -1.452 -1.701
C 1.816 2.779 -0.243
H 2.409 -0.234 -2.454
H 0.138 -3.071 0.134
H 1.055 -0.636 1.659
C 0.419 -1.012 0.856
C -1.059 -0.547 0.974
O 1.063 -0.800 -0.390
O 0.995 4.016 1.608
C -2.473 -2.425 0.210
C 1.615 3.995 0.569
H 2.943 3.792 -1.765
C -1.771 -0.184 -0.329
C 2.238 0.628 -1.821
H -1.241 0.153 1.787
H -2.689 0.351 -0.084
F -1.903 -2.283 2.539
H -1.177 0.458 -0.978
C 1.285 1.555 0.175
H -3.465 -2.173 0.590
C -2.119 -1.531 -0.979
H 0.434 -2.983 1.888
N 2.740 1.788 -2.219
C 1.505 0.456 -0.634
H 0.721 1.514 1.095
C 2.528 2.850 -1.429
C -0.005 -2.475 1.034
SMILES: O=Cc1cncc(O[C@@H]2C[C@]3(F)CCC[C@H]23)c1

31
C10H14N6S
C -0.783 -1.136 4.489
N 0.593 -0.004 -4.260
H -1.537 -0.154 -2.423
C 1.630 -0.120 -3.247
N -0.830 0.981 5.420
C -0.406 0.988 -3.874
H 2.197 0.813 -3.251
H -1.146 0.824 0.025
S -1.349 -0.075 6.514
H 2.305 -0.926 -3.525
H 0.719 -1.252 -1.814
C -0.521 -2.006 3.401
H 0.741 1.621 -1.472
C -0.051 -1.425 2.263
N 1.174 -0.346 -1.880
C 0.199 0.661 -1.478
C 0.164 -0.006 2.194
N -0.293 0.310 -0.161
H 0.874 1.635 1.056
N -1.248 -1.466 5.701
H -0.691 -3.069 3.489
H 1.602 0.078 0.620
H -1.616 1.598 -2.185
N -0.072 0.829 3.178
C -0.956 0.772 -2.464
C 0.671 0.570 0.904
H 0.165 -2.009 1.380
H 0.072 1.970 -3.929
C -0.542 0.264 4.323
H -1.210 0.984 -4.608
H 0.145 -0.904 -4.386
SMILES: c1cc2nsnc2nc1CN[C@@H]1CCNCN1

34
C14H14N2O4
H -2.279 1.196 2.077
C -0.794 0.354 -0.022
C -0.429 0.348 1.352
H 3.409 -1.649 0.333
O -2.584 1.939 -0.183
H 3.770 -0.464 -2.742
H 3.583 0.531 -1.274
O 2.263 -1.054 -1.517
C -1.314 0.807 2.364
H -4.741 0.741 -0.737
N 0.101 -1.021 -3.235
O -1.044 0.882 -2.826
C 0.326 0.315 4.062
C 3.057 0.002 -2.069
H 0.850 -1.618 -2.935
C 0.846 -0.144 1.739
C -0.329 -0.020 -2.428
C 0.086 -0.102 -0.983
H 0.615 0.318 5.103
C 1.353 -0.584 -0.584
N 3.013 -1.075 1.061
C 1.737 -0.625 0.740
C 1.203 -0.137 3.110
H -1.634 1.141 4.439
H 2.430 0.702 -2.622
H -3.948 0.994 -2.306
H -4.602 -0.617 -1.890
C -2.158 0.835 -0.406
O -2.876 -0.150 -0.963
C -0.948 0.785 3.684
C -4.129 0.279 -1.506
H 3.088 -1.513 1.963
H -0.105 -0.929 -4.214
H 2.185 -0.467 3.415
SMILES: COC(=O)c1c(C(N)=O)c(OC)c(N)c2ccccc12

13
C3H7NOS
H -1.324 -1.278 0.423
H 1.734 1.247 0.348
S 0.190 0.099 1.704
C 1.022 0.445 0.154
H -1.412 1.249 0.049
C -0.632 -1.438 1.247
C 0.109 0.874 -0.968
O 0.760 0.813 -2.151
H 0.133 1.120 -2.816
H -1.186 -1.772 2.120
H 1.598 -0.422 -0.171
N -1.093 1.259 -0.917
H 0.101 -2.196 0.978
SMILES: CSCC(=N)O

41
C14H19N3O4S
H -4.694 2.601 2.502
H -2.838 -2.528 -1.210
H 2.782 1.771 0.322
H 1.859 -2.074 0.789
C 2.029 -1.350 1.581
H 0.478 -1.055 -2.187
C -2.727 1.901 2.129
H -4.258 2.568 0.777
H 1.539 1.937 -1.486
C -1.319 -0.004 -0.834
H -4.635 1.065 1.608
C -1.806 1.178 1.205
H -1.149 -2.777 -1.758
O -1.018 -0.485 -3.392
C 3.280 -0.007 -0.803
H -2.491 -2.830 -2.940
C -2.128 -2.380 -2.018
H 3.888 0.679 1.123
N 2.378 -1.719 2.748
O -3.307 -0.120 -2.505
C -4.173 2.045 1.730
H -0.160 1.395 2.535
H 4.141 0.457 -1.282
H 1.868 0.599 2.306
H 2.474 -0.547 -2.686
O 2.506 -3.116 2.807
H 2.761 -3.261 3.720
C -2.230 0.637 0.001
C 2.144 0.010 -1.810
H 1.140 1.356 -2.956
C 0.453 0.362 0.766
O -2.312 2.361 3.174
N 1.865 1.358 -2.249
H -3.255 0.720 -0.330
N 0.953 -0.763 -1.345
S -1.987 -0.648 -2.338
H 3.540 -1.046 -0.599
C 0.045 -0.136 -0.494
C -0.468 1.013 1.571
C 2.991 0.714 0.503
C 1.841 0.119 1.327
SMILES: CC(=O)c1cc2c(c(S(C)(=O)=O)c1)N[C@@H](N)CC[C@@H]2/C=N/O

20
C5H6F2N4O2S
N 1.269 3.664 -0.899
C -0.485 0.974 0.338
C 0.241 2.931 -1.032
F 0.080 3.001 1.322
H -1.070 -4.438 1.246
H -0.154 2.619 -1.991
F -1.756 2.915 0.160
O 1.783 4.013 -2.141
H 1.265 -4.030 1.104
H -1.259 -3.490 -0.262
C -0.701 -1.294 0.900
C -0.668 -3.638 0.636
N -0.296 -1.133 -0.328
S -0.963 0.170 1.791
O -0.907 -2.453 1.495
N -0.179 0.194 -0.647
C -0.464 2.469 0.208
N 0.675 -3.878 0.302
H 1.052 -3.156 -0.293
H 2.537 4.561 -1.909
SMILES: NCOc1nnc(C(F)(F)/C=N/O)s1